Molecules relaxed and distorted: calculated positions (Å); atoms in the order of the SMILES, hydrogens last

**CC#C[C@H](O)[C@@H](O)CCOC**

4.070 eV higher:
25
positions
C -2.378 -3.098 2.226
C -1.534 -2.114 2.179
C -0.681 -1.168 2.129
C 0.207 -0.016 2.035
O 0.061 0.963 2.958
C 0.291 0.546 0.681
O 1.129 1.801 0.687
C 0.799 -0.228 -0.576
C 0.463 0.415 -1.913
O 1.178 1.398 -2.177
C 0.852 2.023 -3.393
H -2.008 -3.924 2.800
H -3.389 -2.834 2.757
H -2.397 -3.461 1.144
H 1.505 -0.413 2.103
H 0.572 1.791 2.681
H -0.732 0.906 0.331
H 1.233 2.075 -0.150
H 0.260 -1.223 -0.504
H 1.829 -0.476 -0.465
H 0.878 -0.402 -2.745
H -0.669 0.383 -1.997
H 1.337 1.467 -4.220
H 1.415 3.021 -3.259
H -0.180 2.302 -3.541

Relaxed:
25
positions
C -2.332 -3.117 2.248
C -1.385 -2.011 2.138
C -0.606 -1.093 2.074
C 0.341 0.016 1.957
O 0.047 0.980 2.951
C 0.278 0.659 0.574
O 1.124 1.797 0.668
C 0.725 -0.286 -0.528
C 0.452 0.262 -1.912
O 1.127 1.502 -2.065
C 0.894 2.074 -3.334
H -1.898 -3.945 2.804
H -3.235 -2.794 2.763
H -2.616 -3.480 1.261
H 1.360 -0.367 2.097
H 0.542 1.765 2.696
H -0.758 0.975 0.400
H 1.271 2.109 -0.232
H 0.191 -1.232 -0.426
H 1.792 -0.484 -0.412
H 0.795 -0.437 -2.682
H -0.625 0.418 -2.052
H 1.261 1.418 -4.126
H 1.429 3.017 -3.371
H -0.174 2.255 -3.490

**C#CC/C=C\C#CC**

0.905 eV higher:
16
positions
C 0.404 3.579 -1.263
C 0.593 2.441 -1.158
C 1.033 1.049 -0.880
C 1.412 0.782 0.509
C 0.960 -0.108 1.374
C -0.091 -1.077 0.964
C -0.962 -1.806 0.627
C -1.994 -2.762 0.176
H 0.062 4.595 -1.474
H 1.865 0.822 -1.515
H 0.293 0.318 -1.014
H 2.169 1.436 1.022
H 1.226 -0.272 2.368
H -3.026 -2.358 0.412
H -1.893 -2.995 -0.788
H -2.016 -3.674 0.749

Relaxed:
16
positions
C 0.358 3.556 -1.303
C 0.669 2.407 -1.117
C 1.058 1.020 -0.863
C 1.439 0.802 0.572
C 0.900 -0.136 1.362
C -0.118 -1.045 0.948
C -0.986 -1.819 0.618
C -2.039 -2.745 0.211
H 0.081 4.568 -1.470
H 1.906 0.773 -1.507
H 0.242 0.350 -1.132
H 2.198 1.454 0.981
H 1.243 -0.224 2.385
H -3.021 -2.310 0.392
H -1.961 -2.975 -0.849
H -1.971 -3.677 0.769

**CC(=O)CC(=N)OCC(C)C**

Relaxed:
26
positions
C 1.468 2.465 -0.592
C 2.252 2.195 0.664
O 3.398 2.556 0.805
C 1.545 1.426 1.773
C 1.201 0.029 1.326
N 1.940 -1.001 1.389
O -0.026 -0.019 0.779
C -0.422 -1.293 0.252
C -1.788 -1.137 -0.382
C -2.276 -2.507 -0.836
C -1.750 -0.155 -1.545
H 1.163 1.523 -1.048
H 2.074 3.040 -1.284
H 0.554 3.007 -0.349
H 2.214 1.390 2.629
H 0.625 1.945 2.043
H 2.829 -0.764 1.816
H -0.432 -2.020 1.063
H 0.319 -1.620 -0.480
H -2.470 -0.754 0.382
H -3.265 -2.435 -1.285
H -1.601 -2.926 -1.584
H -2.333 -3.208 -0.003
H -1.062 -0.509 -2.316
H -1.421 0.830 -1.222
H -2.736 -0.054 -1.998

4.882 eV higher:
26
positions
C 1.514 2.423 -0.566
C 2.300 2.234 0.542
O 3.386 2.628 0.910
C 1.585 1.454 1.719
C 1.192 0.177 1.475
N 1.980 -1.018 1.341
O -0.198 0.056 0.888
C -0.387 -1.198 0.235
C -1.677 -1.193 -0.541
C -2.341 -2.461 -0.950
C -1.730 -0.107 -1.494
H 1.108 1.471 -1.041
H 2.073 3.060 -1.267
H 0.575 3.055 -0.484
H 2.259 1.306 2.675
H 0.694 1.988 2.038
H 2.920 -0.754 1.834
H -0.449 -2.025 1.018
H 0.242 -1.640 -0.414
H -2.310 -0.802 0.360
H -3.330 -2.508 -1.349
H -1.699 -2.858 -1.518
H -2.371 -3.260 -0.067
H -1.077 -0.532 -2.265
H -1.398 0.797 -1.186
H -2.703 0.019 -1.853

**C=C[C@H](O/C=C/c1ccc([N+](=O)[O-])cc1)C(C)=O**

Relaxed:
31
positions
C 0.611 1.707 4.625
C -0.307 2.051 3.726
C -0.393 1.488 2.339
O 0.581 0.472 2.191
C 0.490 -0.294 1.080
C -0.381 -0.167 0.067
C -0.377 -1.054 -1.099
C 0.162 -2.347 -1.066
C 0.176 -3.143 -2.199
C -0.370 -2.645 -3.373
N -0.360 -3.483 -4.574
O -0.845 -3.018 -5.594
O 0.135 -4.598 -4.482
C -0.935 -1.381 -3.439
C -0.936 -0.595 -2.298
C -0.180 2.645 1.354
C 1.234 2.958 0.960
O -1.138 3.277 0.973
H 1.359 0.960 4.405
H 0.616 2.162 5.604
H -1.058 2.799 3.950
H -1.393 1.085 2.161
H 1.258 -1.054 1.087
H -1.103 0.638 0.051
H 0.553 -2.747 -0.141
H 0.587 -4.141 -2.185
H -1.357 -1.032 -4.368
H -1.369 0.395 -2.334
H 1.883 2.951 1.834
H 1.262 3.924 0.465
H 1.595 2.187 0.278

0.281 eV higher:
31
positions
C 0.611 1.707 4.625
C -0.307 2.051 3.726
C -0.393 1.488 2.339
O 0.581 0.472 2.191
C 0.490 -0.294 1.080
C -0.439 -0.103 0.067
C -0.377 -1.054 -1.099
C 0.162 -2.347 -1.066
C 0.176 -3.143 -2.199
C -0.370 -2.645 -3.373
N -0.360 -3.483 -4.574
O -0.845 -3.018 -5.594
O 0.135 -4.598 -4.482
C -0.935 -1.381 -3.439
C -0.936 -0.595 -2.298
C -0.180 2.645 1.354
C 1.234 2.958 0.960
O -1.138 3.277 0.973
H 1.359 0.960 4.405
H 0.616 2.162 5.604
H -1.058 2.799 3.950
H -1.393 1.085 2.161
H 1.258 -1.054 1.087
H -1.103 0.638 0.051
H 0.553 -2.747 -0.141
H 0.587 -4.141 -2.185
H -1.357 -1.032 -4.368
H -1.369 0.395 -2.334
H 1.883 2.951 1.834
H 1.262 3.924 0.465
H 1.595 2.187 0.278

**C=CCCC(=O)O[C@H](C=C)C(C)C**

Relaxed:
31
positions
C -1.058 -0.343 -3.045
C -2.048 -0.805 -2.280
C -1.962 -1.950 -1.316
C -0.575 -2.562 -1.164
C 0.456 -1.614 -0.604
O 1.576 -1.485 -1.032
O -0.025 -0.946 0.456
C 0.866 0.030 1.053
C 0.450 0.144 2.483
C 1.305 0.057 3.499
C 0.777 1.337 0.259
C -0.609 1.967 0.329
C 1.851 2.309 0.727
H -0.064 -0.770 -3.032
H -1.224 0.491 -3.711
H -3.019 -0.327 -2.344
H -2.316 -1.616 -0.339
H -2.655 -2.732 -1.636
H -0.191 -2.928 -2.114
H -0.631 -3.411 -0.480
H 1.883 -0.355 0.986
H -0.603 0.320 2.668
H 2.357 -0.128 3.330
H 0.977 0.172 4.522
H 0.986 1.065 -0.778
H -1.382 1.257 0.038
H -0.666 2.820 -0.346
H -0.825 2.326 1.335
H 1.687 2.601 1.765
H 1.836 3.210 0.116
H 2.845 1.867 0.651

5.181 eV higher:
31
positions
C -1.000 -0.345 -2.909
C -2.068 -0.674 -2.217
C -1.920 -1.956 -1.460
C -0.617 -2.678 -1.204
C 0.541 -1.610 -0.596
O 1.594 -1.570 -1.008
O 0.014 -1.017 0.594
C 0.974 0.002 1.202
C 0.416 0.165 2.463
C 1.318 -0.003 3.561
C 0.802 1.366 0.297
C -0.557 2.041 0.429
C 1.707 2.333 0.814
H -0.082 -0.654 -3.072
H -1.151 0.598 -3.697
H -3.062 -0.354 -2.334
H -2.278 -1.638 -0.479
H -2.753 -2.781 -1.690
H -0.244 -2.963 -2.051
H -0.639 -3.376 -0.498
H 1.888 -0.429 1.064
H -0.577 0.340 2.749
H 2.417 -0.126 3.368
H 0.914 0.136 4.580
H 0.984 1.176 -0.814
H -1.379 1.317 -0.010
H -0.616 2.880 -0.391
H -0.933 2.268 1.430
H 1.652 2.652 1.788
H 1.854 3.148 0.232
H 2.820 1.725 0.591

**CCNC(=O)CCN**

Relaxed:
20
positions
C 2.555 1.363 0.054
C 1.134 1.727 -0.349
N 0.200 0.639 -0.133
C 0.096 -0.371 -1.025
O 0.723 -0.402 -2.074
C -0.853 -1.498 -0.650
C -2.056 -1.133 0.208
N -1.649 -0.757 1.567
H 2.893 0.506 -0.525
H 3.230 2.197 -0.135
H 2.606 1.113 1.113
H 1.103 1.983 -1.406
H 0.779 2.587 0.219
H -0.281 0.526 0.749
H -0.262 -2.268 -0.142
H -1.185 -1.934 -1.590
H -2.571 -0.277 -0.231
H -2.757 -1.972 0.197
H -2.453 -0.469 2.109
H -1.254 -1.559 2.042

3.898 eV higher:
20
positions
C 2.555 1.363 0.054
C 1.134 1.727 -0.349
N 0.200 0.639 -0.133
C -0.092 -0.362 -0.710
O 0.723 -0.402 -2.074
C -0.853 -1.498 -0.650
C -2.056 -1.133 0.208
N -1.649 -0.757 1.567
H 2.893 0.506 -0.525
H 3.230 2.197 -0.135
H 2.606 1.113 1.113
H 1.103 1.983 -1.406
H 0.779 2.587 0.219
H -0.281 0.526 0.749
H -0.262 -2.268 -0.142
H -1.185 -1.934 -1.590
H -2.571 -0.277 -0.231
H -2.757 -1.972 0.197
H -2.453 -0.469 2.109
H -1.254 -1.559 2.042